Calculated reaction thermochemistry (gas phase, 298.15 K, from a machine-learned potential, ±3 kJ/mol)

{"reaction": "Cc1cccc(CN)c1 + ClCl ⇌ Cc1cc(Cl)cc(CN)c1 + Cl", "type": "chlorination of the aromatic ring", "heat_of_reaction_kj_per_mol": -125.0, "gibbs_energy_of_reaction_kj_per_mol": -122.5}
{"reaction": "Cc1cccc(CN)c1 + O[N+](=O)[O-] ⇌ Cc1cc(CN)ccc1[N+](=O)[O-] + O", "type": "nitration of the aromatic ring with nitric acid", "heat_of_reaction_kj_per_mol": -123.0, "gibbs_energy_of_reaction_kj_per_mol": -113.4}
{"reaction": "Cc1cccc(CN)c1 + ClCl ⇌ NCc1cccc(CCl)c1 + Cl", "type": "chlorination of a saturated carbon", "heat_of_reaction_kj_per_mol": -114.9, "gibbs_energy_of_reaction_kj_per_mol": -110.3}
{"reaction": "Cc1cccc(CN)c1 + O[N+](=O)[O-] ⇌ Cc1cc(CN)cc([N+](=O)[O-])c1 + O", "type": "nitration of the aromatic ring with nitric acid", "heat_of_reaction_kj_per_mol": -130.5, "gibbs_energy_of_reaction_kj_per_mol": -124.4}
{"reaction": "Cc1cccc(OO)c1 + O[N+](=O)[O-] ⇌ Cc1cccc(OO)c1[N+](=O)[O-] + O", "type": "nitration of the aromatic ring with nitric acid", "heat_of_reaction_kj_per_mol": -109.4, "gibbs_energy_of_reaction_kj_per_mol": -96.5}
{"reaction": "Cc1cccc(OO)c1 + ClCl ⇌ Cc1cccc(OO)c1Cl + Cl", "type": "chlorination of the aromatic ring", "heat_of_reaction_kj_per_mol": -116.7, "gibbs_energy_of_reaction_kj_per_mol": -112.4}
{"reaction": "Cc1cccc(OO)c1 + [H][H] ⇌ Cc1cccc(O)c1 + O", "type": "reduction of the hydroperoxide with hydrogen", "heat_of_reaction_kj_per_mol": -332.5, "gibbs_energy_of_reaction_kj_per_mol": -339.2}
{"reaction": "Cc1cccc(OO)c1 + CSC ⇌ Cc1cccc(O)c1 + CS(C)=O", "type": "oxidation of dimethyl sulfide by the hydroperoxide", "heat_of_reaction_kj_per_mol": -204.9, "gibbs_energy_of_reaction_kj_per_mol": -200.8}
{"reaction": "OCc1cccc(F)c1 + ClCl ⇌ OCc1cccc(F)c1Cl + Cl", "type": "chlorination of the aromatic ring", "heat_of_reaction_kj_per_mol": -113.2, "gibbs_energy_of_reaction_kj_per_mol": -110.2}
{"reaction": "OCc1cccc(F)c1 + ClCl ⇌ OCc1cc(F)cc(Cl)c1 + Cl", "type": "chlorination of the aromatic ring", "heat_of_reaction_kj_per_mol": -120.3, "gibbs_energy_of_reaction_kj_per_mol": -118.4}
{"reaction": "OCc1cccc(F)c1 + C ⇌ CO + Cc1cccc(F)c1", "type": "exchange of groups with methane", "heat_of_reaction_kj_per_mol": 18.0, "gibbs_energy_of_reaction_kj_per_mol": 8.0}
{"reaction": "OCc1cccc(F)c1 ⇌ O=Cc1cccc(F)c1 + [H][H]", "type": "loss of hydrogen from the alcohol", "heat_of_reaction_kj_per_mol": 59.4, "gibbs_energy_of_reaction_kj_per_mol": 24.8}
{"reaction": "CNc1cccc(C)c1 + O[N+](=O)[O-] ⇌ CNc1cc(C)cc([N+](=O)[O-])c1 + O", "type": "nitration of the aromatic ring with nitric acid", "heat_of_reaction_kj_per_mol": -133.9, "gibbs_energy_of_reaction_kj_per_mol": -128.3}
{"reaction": "CNc1cccc(C)c1 + ClCl ⇌ CNc1cccc(C)c1Cl + Cl", "type": "chlorination of the aromatic ring", "heat_of_reaction_kj_per_mol": -132.2, "gibbs_energy_of_reaction_kj_per_mol": -127.0}
{"reaction": "CNc1cccc(C)c1 + O[N+](=O)[O-] ⇌ CNc1cc(C)ccc1[N+](=O)[O-] + O", "type": "nitration of the aromatic ring with nitric acid", "heat_of_reaction_kj_per_mol": -142.4, "gibbs_energy_of_reaction_kj_per_mol": -136.1}
{"reaction": "CNc1cccc(C)c1 + ClCl ⇌ CNc1cc(C)cc(Cl)c1 + Cl", "type": "chlorination of the aromatic ring", "heat_of_reaction_kj_per_mol": -126.6, "gibbs_energy_of_reaction_kj_per_mol": -124.8}
{"reaction": "CNc1cccc(F)c1 + O[N+](=O)[O-] ⇌ CNc1cc(F)ccc1[N+](=O)[O-] + O", "type": "nitration of the aromatic ring with nitric acid", "heat_of_reaction_kj_per_mol": -137.9, "gibbs_energy_of_reaction_kj_per_mol": -131.3}
{"reaction": "CNc1cccc(F)c1 + ClCl ⇌ Fc1cccc(NCCl)c1 + Cl", "type": "chlorination of a saturated carbon", "heat_of_reaction_kj_per_mol": -133.1, "gibbs_energy_of_reaction_kj_per_mol": -130.5}
{"reaction": "CNc1cccc(F)c1 + O[N+](=O)[O-] ⇌ CNc1ccc([N+](=O)[O-])c(F)c1 + O", "type": "nitration of the aromatic ring with nitric acid", "heat_of_reaction_kj_per_mol": -107.4, "gibbs_energy_of_reaction_kj_per_mol": -102.7}
{"reaction": "CNc1cccc(F)c1 + ClCl ⇌ CNc1ccc(Cl)c(F)c1 + Cl", "type": "chlorination of the aromatic ring", "heat_of_reaction_kj_per_mol": -110.9, "gibbs_energy_of_reaction_kj_per_mol": -109.1}
{"reaction": "CNc1cccc(N)c1 + ClCl ⇌ CNc1cc(N)ccc1Cl + Cl", "type": "chlorination of the aromatic ring", "heat_of_reaction_kj_per_mol": -128.3, "gibbs_energy_of_reaction_kj_per_mol": -126.1}
{"reaction": "CNc1cccc(N)c1 + O[N+](=O)[O-] ⇌ CNc1cccc(N)c1[N+](=O)[O-] + O", "type": "nitration of the aromatic ring with nitric acid", "heat_of_reaction_kj_per_mol": -139.4, "gibbs_energy_of_reaction_kj_per_mol": -131.7}
{"reaction": "CNc1cccc(N)c1 + O[N+](=O)[O-] ⇌ CNc1cc(N)ccc1[N+](=O)[O-] + O", "type": "nitration of the aromatic ring with nitric acid", "heat_of_reaction_kj_per_mol": -149.1, "gibbs_energy_of_reaction_kj_per_mol": -142.6}
{"reaction": "CNc1cccc(N)c1 + ClCl ⇌ Nc1cccc(NCCl)c1 + Cl", "type": "chlorination of a saturated carbon", "heat_of_reaction_kj_per_mol": -137.1, "gibbs_energy_of_reaction_kj_per_mol": -134.5}
{"reaction": "CNc1cccc(O)c1 + ClCl ⇌ Oc1cccc(NCCl)c1 + Cl", "type": "chlorination of a saturated carbon", "heat_of_reaction_kj_per_mol": -135.1, "gibbs_energy_of_reaction_kj_per_mol": -132.3}
{"reaction": "CNc1cccc(O)c1 + O[N+](=O)[O-] ⇌ CNc1cc(O)ccc1[N+](=O)[O-] + O", "type": "nitration of the aromatic ring with nitric acid", "heat_of_reaction_kj_per_mol": -144.5, "gibbs_energy_of_reaction_kj_per_mol": -137.7}
{"reaction": "CNc1cccc(O)c1 + ClCl ⇌ CNc1cc(O)cc(Cl)c1 + Cl", "type": "chlorination of the aromatic ring", "heat_of_reaction_kj_per_mol": -125.2, "gibbs_energy_of_reaction_kj_per_mol": -123.3}
{"reaction": "CNc1cccc(O)c1 + O[N+](=O)[O-] ⇌ CNc1cccc(O)c1[N+](=O)[O-] + O", "type": "nitration of the aromatic ring with nitric acid", "heat_of_reaction_kj_per_mol": -148.0, "gibbs_energy_of_reaction_kj_per_mol": -138.8}
{"reaction": "SCNc1ccccc1 + ClCl ⇌ SCNc1cccc(Cl)c1 + Cl", "type": "chlorination of the aromatic ring", "heat_of_reaction_kj_per_mol": -124.1, "gibbs_energy_of_reaction_kj_per_mol": -122.1}
{"reaction": "SCNc1ccccc1 + O[N+](=O)[O-] ⇌ O=[N+]([O-])c1ccc(NCS)cc1 + O", "type": "nitration of the aromatic ring with nitric acid", "heat_of_reaction_kj_per_mol": -133.7, "gibbs_energy_of_reaction_kj_per_mol": -127.7}
{"reaction": "SCNc1ccccc1 + O[N+](=O)[O-] ⇌ O=[N+]([O-])c1cccc(NCS)c1 + O", "type": "nitration of the aromatic ring with nitric acid", "heat_of_reaction_kj_per_mol": -129.4, "gibbs_energy_of_reaction_kj_per_mol": -123.5}
{"reaction": "SCNc1ccccc1 + ClCl ⇌ SCNc1ccccc1Cl + Cl", "type": "chlorination of the aromatic ring", "heat_of_reaction_kj_per_mol": -126.9, "gibbs_energy_of_reaction_kj_per_mol": -124.0}
{"reaction": "Brc1cccnc1 + ClCl ⇌ Clc1ccncc1Br + Cl", "type": "chlorination of the aromatic ring", "heat_of_reaction_kj_per_mol": -114.7, "gibbs_energy_of_reaction_kj_per_mol": -112.3}
{"reaction": "Brc1cccnc1 + ClCl ⇌ Clc1ccc(Br)cn1 + Cl", "type": "chlorination of the aromatic ring", "heat_of_reaction_kj_per_mol": -125.4, "gibbs_energy_of_reaction_kj_per_mol": -123.4}
{"reaction": "Brc1cccnc1 + O[N+](=O)[O-] ⇌ O=[N+]([O-])c1ccc(Br)cn1 + O", "type": "nitration of the aromatic ring with nitric acid", "heat_of_reaction_kj_per_mol": -115.2, "gibbs_energy_of_reaction_kj_per_mol": -110.1}
{"reaction": "Brc1cccnc1 + O[N+](=O)[O-] ⇌ O=[N+]([O-])c1cncc(Br)c1 + O", "type": "nitration of the aromatic ring with nitric acid", "heat_of_reaction_kj_per_mol": -112.0, "gibbs_energy_of_reaction_kj_per_mol": -106.6}
{"reaction": "C#CCc1ccccn1 + ClCl ⇌ C#CCc1ncccc1Cl + Cl", "type": "chlorination of the aromatic ring", "heat_of_reaction_kj_per_mol": -113.8, "gibbs_energy_of_reaction_kj_per_mol": -111.4}
{"reaction": "C#CCc1ccccn1 + O[N+](=O)[O-] ⇌ C#CCc1ccc([N+](=O)[O-])cn1 + O", "type": "nitration of the aromatic ring with nitric acid", "heat_of_reaction_kj_per_mol": -119.3, "gibbs_energy_of_reaction_kj_per_mol": -113.8}
{"reaction": "C#CCc1ccccn1 + ClCl ⇌ C#CCc1cccc(Cl)n1 + Cl", "type": "chlorination of the aromatic ring", "heat_of_reaction_kj_per_mol": -129.1, "gibbs_energy_of_reaction_kj_per_mol": -126.7}
{"reaction": "C#CCc1cccnc1 + ClCl ⇌ C#CCc1cnccc1Cl + Cl", "type": "chlorination of the aromatic ring", "heat_of_reaction_kj_per_mol": -123.9, "gibbs_energy_of_reaction_kj_per_mol": -121.4}
{"reaction": "C#CCc1cccnc1 + O[N+](=O)[O-] ⇌ C#CCc1cccnc1[N+](=O)[O-] + O", "type": "nitration of the aromatic ring with nitric acid", "heat_of_reaction_kj_per_mol": -115.3, "gibbs_energy_of_reaction_kj_per_mol": -109.4}
{"reaction": "C#CCc1cccnc1 + O[N+](=O)[O-] ⇌ C#CCc1ccc([N+](=O)[O-])nc1 + O", "type": "nitration of the aromatic ring with nitric acid", "heat_of_reaction_kj_per_mol": -120.5, "gibbs_energy_of_reaction_kj_per_mol": -115.0}
{"reaction": "C#CCc1cccnc1 + ClCl ⇌ C#CCc1cccnc1Cl + Cl", "type": "chlorination of the aromatic ring", "heat_of_reaction_kj_per_mol": -133.2, "gibbs_energy_of_reaction_kj_per_mol": -130.4}
{"reaction": "C#Cc1cccnc1 + [H][H] ⇌ C=Cc1cccnc1", "type": "hydrogenation of the C#C bond to C=C", "heat_of_reaction_kj_per_mol": -172.6, "gibbs_energy_of_reaction_kj_per_mol": -136.3}
{"reaction": "C#Cc1cccnc1 + C ⇌ C#C + Cc1cccnc1", "type": "exchange of groups with methane", "heat_of_reaction_kj_per_mol": 31.2, "gibbs_energy_of_reaction_kj_per_mol": 28.4}
{"reaction": "C#Cc1cccnc1 + ClCl ⇌ C#Cc1cncc(Cl)c1 + Cl", "type": "chlorination of the aromatic ring", "heat_of_reaction_kj_per_mol": -117.3, "gibbs_energy_of_reaction_kj_per_mol": -115.5}
{"reaction": "C#Cc1cccnc1 + O[N+](=O)[O-] ⇌ C#Cc1cncc([N+](=O)[O-])c1 + O", "type": "nitration of the aromatic ring with nitric acid", "heat_of_reaction_kj_per_mol": -114.3, "gibbs_energy_of_reaction_kj_per_mol": -109.0}